# Computed geometry (gas phase, Å, at the energy minimum)

19
C4H11NO2Si
H -1.8722 -1.7629 0.9740
C 0.3387 -1.1824 -0.4526
O -0.1584 -1.5581 -1.5049
H 2.0826 1.3094 -1.3979
H 2.2488 1.5574 0.9765
Si 1.4217 1.8823 -0.2098
H -0.8280 1.8246 0.7414
N 1.5887 -1.5502 -0.0841
H -0.8554 1.2831 -0.9193
C -1.8532 -0.7237 0.6267
H -2.3546 -0.1100 1.3750
H 2.0080 -1.2156 0.7614
H 1.3589 3.3493 -0.3530
H -2.0475 -1.0195 -1.2505
C -0.3969 -0.2629 0.5042
H 2.1375 -2.0912 -0.7279
H 0.0627 -0.3430 1.4938
O -2.5759 -0.5785 -0.5719
C -0.3054 1.1920 0.0189
SMILES: NC(=O)[C@H](CO)C[SiH3]

23
C8H11NO2S
H -2.0388 0.0418 -1.7314
H 2.5894 -0.9021 2.1441
H 1.2754 0.5341 0.9624
H -0.7272 -1.5118 -0.0820
H -0.6540 1.4190 2.2344
C 0.5538 1.3372 -3.3959
H -1.9482 -0.5105 1.9841
C 0.5313 -1.0002 2.2630
H 1.0167 -1.6376 -0.2750
O -0.4300 -1.4782 2.8494
C -0.8116 0.8659 1.3026
C 0.0830 -0.1064 -1.4341
H 1.0385 1.9061 -4.1705
H -1.5436 1.5568 -3.8399
C -1.0506 0.3113 -2.0739
H -0.8582 1.5846 0.4863
N 1.8029 -1.2956 2.6219
C -0.7819 1.1359 -3.2023
O -2.0456 0.1841 1.3194
H 1.9521 -1.9495 3.3685
S 1.4858 0.5210 -2.2123
C 0.3728 -0.0738 1.0741
C 0.1878 -0.9321 -0.1930
SMILES: NC(=O)[C@H](CO)Cc1cccs1

19
C5H9NO4
O 0.7759 0.2296 -2.4140
O 1.8559 -0.9250 -0.8609
N 0.6117 2.4149 0.2537
H 0.5590 2.6080 -0.7297
H 0.4217 -0.8282 1.8149
H 1.6380 -1.2991 0.0209
C -0.5675 -0.6554 -0.6552
H -0.4163 -2.7259 -0.0891
H -1.9758 0.5544 0.4473
O 0.1459 0.9767 1.9261
H 1.3722 2.8024 0.7839
H -1.4888 -1.7703 0.9348
O 0.5468 -1.6538 1.3151
H -1.2807 -0.9654 -1.4207
C -0.5361 -1.7612 0.4009
C -1.0637 0.7050 -0.1287
H -1.2890 1.3440 -0.9800
C -0.0564 1.3720 0.7824
C 0.7473 -0.4224 -1.4015
SMILES: NC(=O)C[C@H](CO)C(=O)O

23
C7H13NO2
C -1.3360 -0.9733 -0.5149
C 0.0743 1.4825 -2.3314
H -0.7776 0.9746 0.1537
H -0.7193 -0.4846 3.9853
H -0.8407 1.9950 -2.0708
H -2.0881 -1.0023 0.2774
C 0.6779 -0.4157 0.9360
H 0.2341 1.3499 -3.3901
O -0.7920 -2.2610 -0.7236
O -0.5355 -2.1072 2.1191
H 0.2085 0.7551 3.2094
C -0.2632 0.0663 -0.1822
H 1.0494 -0.4366 -1.8551
H 2.2489 1.7632 -1.9288
H -0.6374 -2.6226 0.1589
C 0.5559 0.4118 -1.3992
H 1.2985 -1.2190 0.5416
C 1.2786 1.7257 -1.4584
N -0.2250 -0.1465 3.1801
H -1.8330 -0.6800 -1.4395
C -0.0658 -0.9780 2.1222
H 1.1541 2.3984 -0.6211
H 1.3333 0.4041 1.2314
SMILES: NC(=O)C[C@H](CO)C1CC1